Computed bonds broken and formed (gas phase, 298.15 K, bond dissociation enthalpies in kcal/mol, machine-learned potential, ±0.5 kcal/mol)

CC(=O)NC(C)(N)O + C (methane) -> CCC(N)(O)NC(C)=O + [H][H] (hydrogen): ΔH 12.9 kcal/mol
  broken: C-H in CC(=O)NC(C)(N)O 104.1, C-H in C (methane) 104.7
  formed: C-C in CCC(N)(O)NC(C)=O 91.8, H-H in [H][H] (hydrogen) 104.1

NCc1ccnc(CO)n1 + Cl (hydrogen chloride) -> OCc1nccc(Cl)n1 + CN (methylamine): ΔH 11.0 kcal/mol
  broken: C-C in NCc1ccnc(CO)n1 92.9, Cl-H in Cl (hydrogen chloride) 103.0
  formed: C-Cl in OCc1nccc(Cl)n1 92.2, C-H in CN (methylamine) 92.7